Calculated geometry (isolated molecules, Å, at the energy minimum)

31
C11H17NO2
H -1.2217 -1.2107 2.3725
H -0.4403 -1.4139 -2.1423
C -1.4648 -0.8717 0.2434
O 2.5397 1.2667 -1.0136
C 0.8820 0.1520 -0.0721
H -1.0717 0.4833 1.8957
H -1.5631 1.1669 -0.4950
H 1.1534 3.8474 1.4923
H 1.6177 -0.7898 -3.0565
C 2.0825 1.8549 0.1157
H 0.4092 -1.7638 0.7260
C 0.0341 -1.0805 -0.0454
H -2.1737 -2.5120 -1.0062
H -3.2574 -2.0794 0.3148
C -1.6132 -0.4422 1.7034
C 1.7215 0.1620 -1.1074
C 2.2071 3.6050 1.6061
H -2.6652 -0.2866 1.9480
H -1.9871 -0.0432 -1.7098
C -2.2089 -2.1888 0.0345
N 1.1139 1.2679 0.7437
O 2.7002 2.9821 0.4162
H 2.3318 2.9396 2.4567
H -3.1208 0.3386 -0.4191
H 0.4388 -2.7551 -1.4306
C -2.0629 0.2108 -0.6522
C 1.6827 -1.0217 -1.9943
H 2.7998 4.5036 1.7278
C 0.3666 -1.6700 -1.4577
H 2.5471 -1.6719 -1.8455
H -1.7770 -2.9794 0.6512
SMILES: COc1nc2c(o1)CC[C@@H]2C(C)(C)C

27
C9H12N4O2
H 3.0519 -0.1636 -1.5592
N 0.4310 -0.0635 -0.7884
C 3.1754 -1.2254 -1.3555
H -2.8968 1.9152 2.3083
C -1.4074 0.9618 -2.0118
N 2.1470 -1.3034 2.0713
O -2.6948 1.1530 0.3895
H 2.9196 -1.7272 2.5507
C -0.7557 0.4615 -0.7418
N -1.0498 0.2003 1.6751
H 0.2678 1.2822 -3.0953
O 3.2396 -1.4620 0.0488
H -3.6257 0.3255 2.0490
H 2.3420 -1.7689 -1.7967
C 0.9369 -0.4862 0.4127
H -2.3606 0.4466 -2.1391
C 2.1484 -1.0837 0.7340
H -0.3833 -0.1621 -3.3430
N -0.6213 0.8144 -3.2210
C 0.9716 -0.8713 2.6612
C 0.2058 -0.3602 1.6448
H 4.1172 -1.5827 -1.7565
H -1.6642 2.0138 -1.8775
C -3.4400 1.2973 1.5969
H -4.3708 1.7716 1.3061
H 0.7986 -0.9665 3.7159
C -1.4825 0.5833 0.5213
SMILES: COc1nc2c[nH]c(OC)c2nc1CN

33
C14H13N3O3
H 2.2261 1.8783 -3.2541
C 2.3362 0.8761 -2.8192
C -2.0570 -0.1987 3.7559
H 0.2055 -0.5803 -1.9616
O 3.6457 -0.4321 -5.0189
H 3.4087 0.6933 -2.7047
C -3.4142 -0.8311 -0.8337
H 1.6788 0.5719 3.8261
N -2.5764 -0.0668 7.1895
H 2.2833 0.9794 -5.3657
C -0.0052 0.1444 2.5421
C 0.6842 0.1999 1.3058
C 2.3022 -0.0388 -4.9726
N -2.0680 -0.3747 1.3671
O 1.7626 -0.0825 -3.6840
H 1.6694 -0.6908 -5.5725
O -2.0206 -0.5216 -0.9091
C -2.0081 -0.0188 6.1824
C 0.6330 0.0426 -1.1896
C 0.0087 -0.0073 0.1352
C 1.6702 0.8298 -1.4864
C -1.3824 -0.1449 2.5228
H -3.9606 -0.0141 -0.3698
H 2.0764 1.5089 -0.7441
C -1.3367 0.0302 4.9073
H 1.7504 0.3876 1.2950
C 0.6171 0.3531 3.7927
H 3.6881 -1.3669 -4.8050
N -0.0072 0.3044 4.9478
H -3.5719 -1.7374 -0.2545
H -3.1142 -0.4153 3.7855
H -3.7276 -0.9705 -1.8620
C -1.3965 -0.3076 0.2524
SMILES: COc1nc2cc(C#N)ncc2cc1/C=C/COCO

33
C14H13N3O3
H 2.8572 -1.3996 -2.4217
N -2.9763 -0.6701 2.7233
O -1.4836 -1.2722 -4.2143
C 0.6925 -1.6273 -2.3836
N -4.5412 1.3997 4.9659
C 1.1288 -0.0772 0.2624
H -1.5550 2.3195 3.4748
H -1.3529 -0.4148 -4.6256
H 3.1777 -0.1503 -0.4373
O 2.3205 1.9020 0.6343
C -3.7582 1.0056 4.2102
C 2.4622 3.1626 1.2949
H -0.0755 -2.0696 -5.5040
C -2.7593 0.5517 3.2746
H 3.3934 3.5733 0.9222
O 0.7973 -1.5464 -3.7974
H 2.5027 3.0250 2.3723
N 0.3765 1.6632 1.8034
H -0.1417 -1.0198 -2.0276
H 1.6268 3.8136 1.0513
C 0.0417 -0.8453 0.5767
C -2.0742 -1.0964 1.8685
C 2.1758 -0.4751 -0.6818
C -0.9216 -0.3682 1.5008
H 0.4917 -2.6706 -2.1021
C 1.9915 -1.1640 -1.8155
H -0.5812 -3.0433 -4.0875
C -0.3364 -2.0418 -4.4474
C -0.7130 0.8936 2.0864
C 1.2345 1.1896 0.9454
H -2.2480 -2.0718 1.4278
C -1.6750 1.3560 3.0025
H -0.0776 -1.8313 0.1481
SMILES: COc1nc2cc(C#N)ncc2cc1/C=C\COCO

45
C16H21BrN2O4S
O -3.0984 -2.6510 1.3089
C 0.8800 0.4859 -0.9020
H 4.0784 3.2609 -0.5857
C -0.1257 -0.4021 -0.4012
H -4.1812 -1.1796 2.2931
C -1.9773 -3.6421 -1.1157
Br -3.7958 -3.4126 -1.8430
C 0.4623 2.0477 0.9135
C 0.7028 3.3038 1.7206
H 1.8127 3.7137 -0.5250
C -2.1346 -1.8933 0.7733
C 0.6909 0.4402 -3.6780
C -1.5518 -2.3749 -0.4433
H -1.3731 -3.7655 -2.0102
H -2.5983 -4.8418 0.5705
H 0.9128 4.1744 1.1018
H -4.4637 -2.8810 2.7600
C -0.4753 1.1762 1.4158
C 2.1288 2.7268 -0.8514
H -0.2655 -0.0595 -3.5449
H -2.9844 -2.0252 3.2866
N -1.7878 -0.7845 1.3530
H 1.6333 3.9173 3.5511
C -1.9210 -4.9016 -0.2745
H -2.1832 -5.7641 -0.8830
H -1.0159 1.4160 2.3220
H -0.2252 3.5169 2.2535
H -0.0997 -1.9750 -1.9097
C -3.7168 -2.1423 2.4918
C 1.8188 3.1816 2.7690
H 0.5711 1.5203 -3.6653
C -0.8023 -0.0304 0.7806
H 3.2855 2.9067 1.4910
H 3.8490 1.6614 -0.7453
O 3.1060 3.4532 2.2791
O 2.9847 0.7270 -2.5050
H 1.1712 0.1151 -4.5986
C 1.1502 1.7139 -0.2937
C -0.5600 -1.6211 -1.0025
O 1.8827 -1.4588 -2.3667
H 2.1072 2.7240 -1.9393
H 1.7637 2.1884 3.2303
H -0.9026 -5.0314 0.0954
N 3.4730 2.4960 -0.3124
S 1.7747 -0.0298 -2.3647
SMILES: COc1nc2cc(CCO)c(CN)c(S(C)(=O)=O)c2cc1[C@@H](C)Br

34
C14H11N5O2S2
C 1.4691 0.7203 3.1858
N -0.2036 0.1762 -0.4721
H 3.9419 -1.6235 1.3534
H 0.0466 1.3074 -5.2967
C 0.9300 1.6496 5.2446
C 2.6609 0.5788 3.8495
N 2.3543 -0.3098 1.1087
S 4.1081 -0.1656 3.2222
N -0.7159 0.7053 -2.7745
N -2.3478 -0.8277 -3.0536
H -1.3213 1.7540 -6.3605
S 2.5707 1.1858 5.4564
C 3.1903 -1.1120 1.9481
H 1.0361 1.2538 1.1637
H 2.8757 0.3131 0.5119
O -1.8228 0.5309 -4.8418
C -2.2446 -1.8046 -0.6861
C 1.2560 0.3617 1.7463
C 0.4720 1.3334 4.0026
C -1.5806 0.2014 -3.5929
H 2.5776 -1.8443 2.4703
N -4.1549 -2.1441 -4.1662
H -1.7143 -2.2089 1.3642
C -1.5297 -1.6144 0.4835
C -0.9990 1.5990 -5.3386
H -1.1520 2.4916 -4.7388
H 0.3989 2.1296 6.0485
C -1.8956 -0.9707 -1.7324
H -0.5354 1.5250 3.6664
O 0.0871 -0.4808 1.7259
C -0.5344 -0.6193 0.5328
C -0.8924 -0.0136 -1.5940
C -3.3135 -1.5226 -3.6673
H -3.0174 -2.5552 -0.7688
SMILES: COc1nc2nc(O[C@@H]3NCSc4sccc43)ccc2n1C#N